**Heats of reaction (calculated, isolated molecules, 298.15 K, from a machine-learned potential, ±0.03 eV)**

| reaction | type | heat of reaction (eV) | Gibbs energy of reaction (eV) |
| --- | --- | --- | --- |
| CC#CCC(=O)N(C)COc1ccccc1 + ClCl (chlorine) ⇌ CC#CCC(=O)N(C)COc1ccc(Cl)cc1 + Cl (hydrogen chloride) | chlorination of the aromatic ring | -1.200 | -1.191 |
| CC#CCC(=O)N(C)COc1ccccc1 + [H][H] (hydrogen) ⇌ CC=CCC(=O)N(C)COc1ccccc1 | hydrogenation of the C#C bond to C=C | -1.648 | -1.245 |
| CC#CCN(C)C(C)=O + ClCl (chlorine) ⇌ CC#CCN(C)C(=O)CCl + Cl (hydrogen chloride) | chlorination of a saturated carbon | -1.077 | -1.046 |
| CC#CCN(C)C(C)=O + O (water) ⇌ CC#CCNC + CC(=O)O (acetic acid) | hydrolysis of the C(=O)-N bond | 0.201 | 0.127 |
| CC(=O)CC(=O)N(C)CBr + C#N (hydrogen cyanide) ⇌ CN(CBr)C(=O)CC(C)(O)C#N | addition of hydrogen cyanide to the carbonyl group | -0.533 | 0.001 |
| CC(=O)CC(=O)N(C)CBr + CO (methanol) ⇌ COC(C)(O)CC(=O)N(C)CBr | addition of methanol to the carbonyl group | -0.508 | 0.094 |